# Computed bond dissociation enthalpies (isolated molecules, 298.15 K, machine-learned potential, ±0.03 eV)

## NNc1cc(O)cc(C=Cc2nnn[nH]2)c1S(N)(=O)=O

bond	radicals formed	bond dissociation enthalpy (eV)
N-N	[NH2] (amino radical) + [NH]c1cc(O)cc(C=Cc2nnn[nH]2)c1S(N)(=O)=O	2.599
N-S	NNc1cc(O)cc(C=Cc2nnn[nH]2)c1[S](=O)=O + [NH2] (amino radical)	3.383
N-H	[NH]Nc1cc(O)cc(C=Cc2nnn[nH]2)c1S(N)(=O)=O + [H] (hydrogen atom)	3.475
N-H	N[N]c1cc(O)cc(C=Cc2nnn[nH]2)c1S(N)(=O)=O + [H] (hydrogen atom)	3.547
C-S	NNc1[c]c(C=Cc2nnn[nH]2)cc(O)c1 + N[S](=O)=O	3.816
C-N	[NH]N + NS(=O)(=O)c1[c]cc(O)cc1C=Cc1nnn[nH]1	3.842
O-H	NNc1cc([O])cc(C=Cc2nnn[nH]2)c1S(N)(=O)=O + [H] (hydrogen atom)	3.945
N-H	NNc1cc(O)cc(C=CC2=NN=N[N]2)c1S(N)(=O)=O + [H] (hydrogen atom)	4.427
C-H	NNc1cc(O)cc([C]=Cc2nnn[nH]2)c1S(N)(=O)=O + [H] (hydrogen atom)	4.440
N-H	[NH]S(=O)(=O)c1c(C=Cc2nnn[nH]2)cc(O)cc1NN + [H] (hydrogen atom)	4.685
C-H	NNc1cc(O)cc(C=[C]c2nnn[nH]2)c1S(N)(=O)=O + [H] (hydrogen atom)	4.699
C-O	NNc1c[c]cc(C=Cc2nnn[nH]2)c1S(N)(=O)=O + [OH] (hydroxyl radical)	4.894
C-H	NNc1[c]c(O)cc(C=Cc2nnn[nH]2)c1S(N)(=O)=O + [H] (hydrogen atom)	4.988
C-H	NNc1cc(O)[c]c(C=Cc2nnn[nH]2)c1S(N)(=O)=O + [H] (hydrogen atom)	5.038
C-C	NNc1cc(O)c[c]c1S(N)(=O)=O + [CH]=Cc1nnn[nH]1	5.077
C-C	[CH]=Cc1cc(O)cc(NN)c1S(N)(=O)=O + [c]1nnn[nH]1	5.652

## NNc1cc(O)on1

bond	radicals formed	bond dissociation enthalpy (eV)
N-N	[NH2] (amino radical) + [NH]c1cc(O)on1	2.585
N-H	N[N]c1cc(O)on1 + [H] (hydrogen atom)	3.330
O-H	NNc1cc([O])on1 + [H] (hydrogen atom)	3.388
N-H	[NH]Nc1cc(O)on1 + [H] (hydrogen atom)	3.603
C-N	[NH]N + Oc1c[c]no1	3.918
C-O	NNc1c[c]on1 + [OH] (hydroxyl radical)	5.148
C-H	NNc1[c]c(O)on1 + [H] (hydrogen atom)	5.324